Reaction thermochemistry, calculated (gas phase, 298.15 K, ±3 kJ/mol)

reaction: heat of reaction (kJ/mol) | Gibbs energy of reaction (kJ/mol)
C=CC(CF)CC(C=C)C(=O)O + Br ⇌ C=CC(CF)CC(C(=O)O)C(C)Br: -80 | -35
C=CC(CF)CC(C=C)COC + C ⇌ C=CC + C=CC(CF)CCCOC: 14 | 3
C=CC(CF)CC(C=C)[N+](=O)[O-] + ClCl ⇌ C=CC(CC(Cl)(C=C)CF)[N+](=O)[O-] + Cl: -116 | -110
C=CC(CF)CC(C=C)c1ccc(C)cc1 + O ⇌ C=CC(CF)CC(c1ccc(C)cc1)C(C)O: -57 | -10
C=CC(CN)CC(C=C)CC#N + C=CC=C ⇌ C=CC(CN)CC(CC#N)C1CC=CCC1: -162 | -99
C=CC(CN)CC(C=C)CF + Cl ⇌ C=CC(CN)CC(CF)C(C)Cl: -64 | -16